# Conformers (computed, isolated molecules, atoms numbered as in the SMILES, hydrogens last, ±0.4 kJ/mol)

## CC(C)N(C)c1nnccc1C(F)F

conformer: shape | ΔE (kJ/mol)
- 1: C1-C2-N4-C5 -73°; C2-N4-C6-N7 119°; C10-C11-C12-F13 35° | 0.0
- 2: C1-C2-N4-C5 52°; C2-N4-C6-N7 20°; C10-C11-C12-F13 83° | 5.0
- 3: C1-C2-N4-C5 -175°; C2-N4-C6-N7 36°; C10-C11-C12-F13 99° | 5.2
- 4: C1-C2-N4-C5 62°; C2-N4-C6-N7 28°; C10-C11-C12-F13 84° | 9.3
- 5: C1-C2-N4-C5 -61°; C2-N4-C6-N7 60°; C10-C11-C12-F13 26° | 10.0

## CC(C)N(C)c1sc(C#N)nc1N

- 1: C1-C2-N4-C5 168°; C2-N4-C6-S7 -79°; N11-C12-N13-H24 -161° | 0.0
- 2: C1-C2-N4-C5 -57°; C2-N4-C6-S7 -103°; N11-C12-N13-H24 -153° | 0.2
- 3: C1-C2-N4-C5 -179°; C2-N4-C6-S7 71°; N11-C12-N13-H24 162° | 0.6
- 4: C1-C2-N4-C5 64°; C2-N4-C6-S7 64°; N11-C12-N13-H24 -30° | 1.6

## CC(C)N(CC1CCCCC1)[C@@H](Cl)NS(=O)(=O)c1ncon1

- 1: C1-C2-N4-C5 82°; C2-N4-C5-C6 79°; N4-C5-C6-C7 -176°; C2-N4-C12-Cl13 86°; N4-C12-N14-S15 102°; C5 on C6 equatorial | 0.0
- 2: C1-C2-N4-C5 178°; C2-N4-C5-C6 105°; N4-C5-C6-C7 -170°; C2-N4-C12-Cl13 67°; N4-C12-N14-S15 156°; C5 on C6 equatorial | 4.4
- 3: C1-C2-N4-C5 77°; C2-N4-C5-C6 97°; N4-C5-C6-C7 67°; C2-N4-C12-Cl13 85°; N4-C12-N14-S15 111°; C5 on C6 equatorial | 10.3
- 4: C1-C2-N4-C5 -173°; C2-N4-C5-C6 -116°; N4-C5-C6-C7 173°; C2-N4-C12-Cl13 -55°; N4-C12-N14-S15 147°; C5 on C6 axial | 13.0
- 5: C1-C2-N4-C5 33°; C2-N4-C5-C6 71°; N4-C5-C6-C7 59°; C2-N4-C12-Cl13 80°; N4-C12-N14-S15 102° | 27.7